## Computed electron affinities of radicals (gas phase, 298.15 K, from a machine-learned potential, ±0.5 kcal/mol)

radical: anion | electron affinity (kcal/mol)
[O]S(=O)(=O)OCC(F)F: O=S(=O)([O-])OCC(F)F | 120.1